**Electron affinities of radicals (calculated, isolated molecules, 298.15 K, from a machine-learned potential, ±3 kJ/mol)**

{"radical": "O=C([C]1CCCO1)c1cccc(OC(F)(F)F)n1", "anion": "O=C(c1cccc(OC(F)(F)F)n1)[C-]1CCCO1", "electron_affinity_kj_per_mol": 155}
{"radical": "[O]Nc1cc(C(=O)N(c2ccncn2)C(F)F)cc2ccccc12", "anion": "O=C(c1cc(N[O-])c2ccccc2c1)N(c1ccncn1)C(F)F", "electron_affinity_kj_per_mol": 174}
{"radical": "O=C(c1cc([N]O)c2ccccc2c1)N(c1ccncn1)C(F)F", "anion": "O=C(c1cc([N-]O)c2ccccc2c1)N(c1ccncn1)C(F)F", "electron_affinity_kj_per_mol": 204}
{"radical": "O=C([C](F)F)c1ccc(C(=O)c2ccoc2)cc1", "anion": "O=C(c1ccc(C(=O)[C-](F)F)cc1)c1ccoc1", "electron_affinity_kj_per_mol": 225}
{"radical": "O=C(c1cccc2ccccc12)N(C1=C[N]C=C1)C(F)F", "anion": "O=C(c1cccc2ccccc12)N(c1cc[n-]c1)C(F)F", "electron_affinity_kj_per_mol": 271}
{"radical": "O=C(C1=C[N]C=C1)c1cccs1", "anion": "O=C(c1cc[n-]c1)c1cccs1", "electron_affinity_kj_per_mol": 292}
{"radical": "O=C(C1=C[N]C=N1)N1CCCSC1", "anion": "O=C(c1c[n-]cn1)N1CCCSC1", "electron_affinity_kj_per_mol": 313}
{"radical": "[O]c1cc([N+](=O)[O-])c(C(=O)C(F)(F)F)c2occc12", "anion": "O=C(c1c([N+](=O)[O-])cc([O-])c2ccoc12)C(F)(F)F", "electron_affinity_kj_per_mol": 359}